Calculated reaction thermochemistry (gas phase, 298.15 K, ±0.03 eV):

| reaction | type | heat of reaction (eV) |
| --- | --- | --- |
| COC(=O)C1CCC1C + hydrogen, [H][H] -> CCCCCC(=O)OC | opening of the four-membered ring with hydrogen | -1.362 |
| COC(=O)C1CCC1C + hydrogen, [H][H] -> COC(=O)C(C)C(C)C | opening of the four-membered ring with hydrogen | -1.450 |
| COC(=O)C1CCC1C + water, O -> CC1CCC1C(=O)O + methanol, CO | hydrolysis of the C(=O)-O bond | 0.223 |
| COC(=O)C1CCC1C + chlorine, ClCl -> COC(=O)C1C(C)CC1Cl + hydrogen chloride, Cl | chlorination of a saturated carbon | -1.372 |
| COC(=O)C1CCC1C + chlorine, ClCl -> COC(=O)C1(Cl)CCC1C + hydrogen chloride, Cl | chlorination of a saturated carbon | -1.224 |
| COC(=O)C1CCC1C + methane, C -> CC1CCC1C + methyl formate, COC=O | exchange of groups with methane | 0.416 |